# Enthalpies of isomers (calculated, isolated molecules, 298.15 K)

## C12H18N2O4S (±3 kJ/mol)

isomer: ΔH relative to the lowest isomer listed (kJ/mol)
CO[C@@H]1CC[C@@H](CO)[C@@H](O)N1C(=O)Nc1ccsc1: 0
CC(=O)N[C@@H]1SCC[C@H]2[C@@H]1NC[C@H]2C(=O)O[C@H]1CO1: 59
O=S(=O)(NCCO[C@@H]1CNCOC1)c1ccccc1: 124
O=S(=O)(N[C@@H]1CCC[C@@H]2CCCO[C@H]21)c1ccon1: 181
COc1cc(N(N)/C=C/CCO)cc(S(C)(=O)=O)c1: 240

## C14H17N3O3S (±4 kJ/mol)

O=C(Nc1cc2nsnc2cc1CCO)[C@@H]1CCCOC1: 0
NC(=O)[C@@H]1CC[C@@H](Oc2ccc3oc(S)nc3c2)CNC1: 24
Cc1cc2cc(N[C@@H]3CCOC3)cc(S(N)(=O)=O)c2cn1: 49
CC(C)(C)[C@@H](O)Cc1ccccc1C(=O)Oc1nnns1: 124

## C6H7NO3 (±1.9 kJ/mol)

N#CC[C@@H]1O[C@H]1CC(=O)O: 0
N#CCC(=O)C(=O)CCO: 4
C#CCNC(=O)OCC=O: 97
O=C/C=N/C(=O)C[C@@H]1CO1: 130

## C17H24N2O3Si (±4 kJ/mol)

C#C[C@@H]1CCC[C@@H]([Si](C)(C)C)[C@@H]1OC(=O)c1c[nH]cc1C(N)=O: 0
C[Si](C)(C)CC1(OCc2ccc3ncncc3c2)COCOC1: 61

## C8H10FNS (±0.9 kJ/mol)

CN(/C=C/F)Cc1cccs1: 0
CN(/C=C\F)Cc1cccs1: 2

## C5H7F3O2Si (±0.9 kJ/mol)

O=C(/C=C/OC(F)(F)F)C[SiH3]: 0
O=C(/C=C\OC(F)(F)F)C[SiH3]: 6